**Calculated conformers of CCO[C@H](C)[C@](C)(c1ccc(C(F)F)cn1)[C@@H](NO)B(O)O (gas phase, atoms numbered as in the SMILES, hydrogens last, machine-learned potential, ±0.004 eV)**

| conformer | shape | energy above the lowest (eV) |
| --- | --- | --- |
| 1 | C1-C2-O3-C4 -177°; C2-O3-C4-C5 -83°; O3-C4-C6-C7 -166°; C4-C6-C8-C9 -40°; C10-C11-C12-F13 56° | 0.000 |
| 2 | C1-C2-O3-C4 -176°; C2-O3-C4-C5 -78°; O3-C4-C6-C7 -57°; C4-C6-C8-C9 20°; C10-C11-C12-F13 -128°; hydrogen bond N18-H···N16 2.28 Å; hydrogen bond O22-H···N16 1.91 Å | 0.117 |
| 3 | C1-C2-O3-C4 -178°; C2-O3-C4-C5 -84°; O3-C4-C6-C7 168°; C4-C6-C8-C9 -92°; C10-C11-C12-F13 -40°; hydrogen bond O22-H···O19 1.87 Å | 0.196 |
| 4 | C1-C2-O3-C4 -82°; C2-O3-C4-C5 -80°; O3-C4-C6-C7 57°; C4-C6-C8-C9 -44°; C10-C11-C12-F13 -161° | 0.361 |